Computed bond lengths and angles (gas phase, atoms numbered as in the SMILES, hydrogens last)

CS[C@H]1Sc2ccsc2[C@H]1OC/C=N/O

bond: length (Å)
- C1-S2: 1.798
- S2-C3: 1.799
- C3-S4: 1.841
- S4-C5: 1.753
- C5:C6: 1.421
- C6:C7: 1.368
- C7:S8: 1.719
- S8:C9: 1.708
- C9-C10: 1.487
- C10-O11: 1.407
- O11-C12: 1.423
- C12-C13: 1.493
- C13=N14: 1.274
- N14-O15: 1.397
- C10-C3: 1.570
- C9:C5: 1.361

angle: value (degrees)
- C1-S2-C3: 101.4
- S2-C3-S4: 113.3
- S2-C3-C10: 115.3
- S4-C3-C10: 106.6
- C3-S4-C5: 91.2
- S4-C5-C6: 133.1
- S4-C5-C9: 113.5
- C6-C5-C9: 113.5
- C5-C6-C7: 110.7
- C6-C7-S8: 112.9
- C7-S8-C9: 91.1
- S8-C9-C10: 131.4
- S8-C9-C5: 111.9
- C10-C9-C5: 116.6

CS[C@H]1Sc2ccsc2[C@H]1OC/C=N\O

bond: length (Å)
- C1-S2: 1.798
- S2-C3: 1.800
- C3-S4: 1.840
- S4-C5: 1.753
- C5:C6: 1.421
- C6:C7: 1.368
- C7:S8: 1.719
- S8:C9: 1.708
- C9-C10: 1.488
- C10-O11: 1.402
- O11-C12: 1.416
- C12-C13: 1.491
- C13=N14: 1.273
- N14-O15: 1.406
- C10-C3: 1.569
- C9:C5: 1.361

angle: value (degrees)
- C1-S2-C3: 101.6
- S2-C3-S4: 113.5
- S2-C3-C10: 115.2
- S4-C3-C10: 106.5
- C3-S4-C5: 91.0
- S4-C5-C6: 133.0
- S4-C5-C9: 113.5
- C6-C5-C9: 113.5
- C5-C6-C7: 110.7
- C6-C7-S8: 112.9
- C7-S8-C9: 91.1
- S8-C9-C10: 131.6
- S8-C9-C5: 111.9
- C10-C9-C5: 116.4

CS[C@H]1Sc2ccsc2[C@@H]1OC/C=N\O

bond: length (Å)
- C1-S2: 1.799
- S2-C3: 1.804
- C3-S4: 1.838
- S4-C5: 1.749
- C5:C6: 1.421
- C6:C7: 1.367
- C7:S8: 1.717
- S8:C9: 1.712
- C9-C10: 1.490
- C10-O11: 1.418
- O11-C12: 1.418
- C12-C13: 1.492
- C13=N14: 1.273
- N14-O15: 1.406
- C10-C3: 1.560
- C9:C5: 1.365

angle: value (degrees)
- C1-S2-C3: 100.5
- S2-C3-S4: 112.6
- S2-C3-C10: 113.5
- S4-C3-C10: 109.1
- C3-S4-C5: 91.0
- S4-C5-C6: 132.3
- S4-C5-C9: 114.1
- C6-C5-C9: 113.6
- C5-C6-C7: 110.7
- C6-C7-S8: 112.9
- C7-S8-C9: 91.3
- S8-C9-C10: 131.3
- S8-C9-C5: 111.5
- C10-C9-C5: 117.1